# Calculated isomers of C9H11F2N (gas phase, 298.15 K, machine-learned potential, ±2 kJ/mol)

isomer	relative enthalpy (kJ/mol)
CN(C)c1cccc(C(F)F)c1	52
NC[C@H](c1ccccc1)C(F)F	10
FC(F)[C@H]1CCc2c[nH]cc2C1	0